Calculated bond dissociation enthalpies (isolated molecules, 298.15 K, from a machine-learned potential, ±0.4 kcal/mol)

**CC(Cl)c1ccco1**

{"bond": "C-Cl", "radicals_formed": "C[CH]c1ccco1 + chlorine atom, [Cl]", "bond_dissociation_enthalpy_kcal_per_mol": 68.6}
{"bond": "C-C", "radicals_formed": "methyl radical, [CH3] + Cl[CH]c1ccco1", "bond_dissociation_enthalpy_kcal_per_mol": 75.8}
{"bond": "C-H", "radicals_formed": "C[C](Cl)c1ccco1 + hydrogen atom, [H]", "bond_dissociation_enthalpy_kcal_per_mol": 83.0}
{"bond": "C-H", "radicals_formed": "[CH2]C(Cl)c1ccco1 + hydrogen atom, [H]", "bond_dissociation_enthalpy_kcal_per_mol": 101.8}
{"bond": "C-C", "radicals_formed": "C[CH]Cl + [c]1ccco1", "bond_dissociation_enthalpy_kcal_per_mol": 108.2}
{"bond": "C-H", "radicals_formed": "CC(Cl)c1cc[c]o1 + hydrogen atom, [H]", "bond_dissociation_enthalpy_kcal_per_mol": 119.9}
{"bond": "C-H", "radicals_formed": "CC(Cl)c1c[c]co1 + hydrogen atom, [H]", "bond_dissociation_enthalpy_kcal_per_mol": 120.1}
{"bond": "C-H", "radicals_formed": "CC(Cl)c1[c]cco1 + hydrogen atom, [H]", "bond_dissociation_enthalpy_kcal_per_mol": 120.1}

**CC([SiH3])Cl**

{"bond": "C-Cl", "radicals_formed": "C[CH][SiH3] + chlorine atom, [Cl]", "bond_dissociation_enthalpy_kcal_per_mol": 80.3}
{"bond": "C-Si", "radicals_formed": "C[CH]Cl + [SiH3]", "bond_dissociation_enthalpy_kcal_per_mol": 80.7}
{"bond": "C-C", "radicals_formed": "methyl radical, [CH3] + [SiH3][CH]Cl", "bond_dissociation_enthalpy_kcal_per_mol": 84.0}
{"bond": "C-H", "radicals_formed": "C[C]([SiH3])Cl + hydrogen atom, [H]", "bond_dissociation_enthalpy_kcal_per_mol": 91.9}
{"bond": "Si-H", "radicals_formed": "CC([SiH2])Cl + hydrogen atom, [H]", "bond_dissociation_enthalpy_kcal_per_mol": 92.2}
{"bond": "C-H", "radicals_formed": "[CH2]C([SiH3])Cl + hydrogen atom, [H]", "bond_dissociation_enthalpy_kcal_per_mol": 100.1}

**CCC(Cl)B(O)O**

{"bond": "C-Cl", "radicals_formed": "CC[CH]B(O)O + chlorine atom, [Cl]", "bond_dissociation_enthalpy_kcal_per_mol": 80.8}
{"bond": "C-C", "radicals_formed": "ethyl radical, [CH2]C + OB(O)[CH]Cl", "bond_dissociation_enthalpy_kcal_per_mol": 81.4}
{"bond": "C-H", "radicals_formed": "CC[C](Cl)B(O)O + hydrogen atom, [H]", "bond_dissociation_enthalpy_kcal_per_mol": 89.3}
{"bond": "C-C", "radicals_formed": "methyl radical, [CH3] + [CH2]C(Cl)B(O)O", "bond_dissociation_enthalpy_kcal_per_mol": 90.0}
{"bond": "C-H", "radicals_formed": "C[CH]C(Cl)B(O)O + hydrogen atom, [H]", "bond_dissociation_enthalpy_kcal_per_mol": 97.9}
{"bond": "C-B", "radicals_formed": "CC[CH]Cl + O[B]O", "bond_dissociation_enthalpy_kcal_per_mol": 101.5}
{"bond": "C-H", "radicals_formed": "[CH2]CC(Cl)B(O)O + hydrogen atom, [H]", "bond_dissociation_enthalpy_kcal_per_mol": 101.7}
{"bond": "O-H", "radicals_formed": "CCC(Cl)B([O])O + hydrogen atom, [H]", "bond_dissociation_enthalpy_kcal_per_mol": 116.1}
{"bond": "B-O", "radicals_formed": "CCC(Cl)[B]O + hydroxyl radical, [OH]", "bond_dissociation_enthalpy_kcal_per_mol": 149.4}

**CCC(Cl)Br**

{"bond": "C-Br", "radicals_formed": "CC[CH]Cl + bromine atom, [Br]", "bond_dissociation_enthalpy_kcal_per_mol": 65.7}
{"bond": "C-Cl", "radicals_formed": "CC[CH]Br + chlorine atom, [Cl]", "bond_dissociation_enthalpy_kcal_per_mol": 80.6}
{"bond": "C-C", "radicals_formed": "ethyl radical, [CH2]C + Cl[CH]Br", "bond_dissociation_enthalpy_kcal_per_mol": 88.2}
{"bond": "C-C", "radicals_formed": "methyl radical, [CH3] + [CH2]C(Cl)Br", "bond_dissociation_enthalpy_kcal_per_mol": 89.5}
{"bond": "C-H", "radicals_formed": "CC[C](Cl)Br + hydrogen atom, [H]", "bond_dissociation_enthalpy_kcal_per_mol": 95.3}
{"bond": "C-H", "radicals_formed": "C[CH]C(Cl)Br + hydrogen atom, [H]", "bond_dissociation_enthalpy_kcal_per_mol": 97.3}
{"bond": "C-H", "radicals_formed": "[CH2]CC(Cl)Br + hydrogen atom, [H]", "bond_dissociation_enthalpy_kcal_per_mol": 102.0}

**CCC(Cl)C(C)(C)C**

{"bond": "C-C", "radicals_formed": "CCC(Cl)[C](C)C + methyl radical, [CH3]", "bond_dissociation_enthalpy_kcal_per_mol": 84.1}
{"bond": "C-C", "radicals_formed": "CC[CH]Cl + tert-butyl radical, C[C](C)C", "bond_dissociation_enthalpy_kcal_per_mol": 84.2}
{"bond": "C-Cl", "radicals_formed": "CC[CH]C(C)(C)C + chlorine atom, [Cl]", "bond_dissociation_enthalpy_kcal_per_mol": 85.4}
{"bond": "C-C", "radicals_formed": "ethyl radical, [CH2]C + CC(C)(C)[CH]Cl", "bond_dissociation_enthalpy_kcal_per_mol": 86.4}
{"bond": "C-C", "radicals_formed": "methyl radical, [CH3] + [CH2]C(Cl)C(C)(C)C", "bond_dissociation_enthalpy_kcal_per_mol": 88.7}
{"bond": "C-H", "radicals_formed": "CC[C](Cl)C(C)(C)C + hydrogen atom, [H]", "bond_dissociation_enthalpy_kcal_per_mol": 96.4}
{"bond": "C-H", "radicals_formed": "C[CH]C(Cl)C(C)(C)C + hydrogen atom, [H]", "bond_dissociation_enthalpy_kcal_per_mol": 96.8}
{"bond": "C-H", "radicals_formed": "[CH2]C(C)(C)C(Cl)CC + hydrogen atom, [H]", "bond_dissociation_enthalpy_kcal_per_mol": 101.5}
{"bond": "C-H", "radicals_formed": "[CH2]CC(Cl)C(C)(C)C + hydrogen atom, [H]", "bond_dissociation_enthalpy_kcal_per_mol": 101.7}

**CCC(Cl)C1CO1**

{"bond": "C-Cl", "radicals_formed": "CC[CH]C1CO1 + chlorine atom, [Cl]", "bond_dissociation_enthalpy_kcal_per_mol": 83.3}
{"bond": "C-C", "radicals_formed": "ethyl radical, [CH2]C + Cl[CH]C1CO1", "bond_dissociation_enthalpy_kcal_per_mol": 87.5}
{"bond": "C-C", "radicals_formed": "methyl radical, [CH3] + [CH2]C(Cl)C1CO1", "bond_dissociation_enthalpy_kcal_per_mol": 90.6}
{"bond": "C-C", "radicals_formed": "CC[CH]Cl + [CH]1CO1", "bond_dissociation_enthalpy_kcal_per_mol": 94.6}
{"bond": "C-H", "radicals_formed": "CC[C](Cl)C1CO1 + hydrogen atom, [H]", "bond_dissociation_enthalpy_kcal_per_mol": 95.6}
{"bond": "C-H", "radicals_formed": "C[CH]C(Cl)C1CO1 + hydrogen atom, [H]", "bond_dissociation_enthalpy_kcal_per_mol": 99.1}
{"bond": "C-H", "radicals_formed": "[CH2]CC(Cl)C1CO1 + hydrogen atom, [H]", "bond_dissociation_enthalpy_kcal_per_mol": 101.9}
{"bond": "C-H", "radicals_formed": "CCC(Cl)[C]1CO1 + hydrogen atom, [H]", "bond_dissociation_enthalpy_kcal_per_mol": 102.4}
{"bond": "C-H", "radicals_formed": "CCC(Cl)C1[CH]O1 + hydrogen atom, [H]", "bond_dissociation_enthalpy_kcal_per_mol": 104.7}

**CCC(Cl)CCOC**

{"bond": "C-O", "radicals_formed": "CCC(Cl)CC[O] + methyl radical, [CH3]", "bond_dissociation_enthalpy_kcal_per_mol": 84.0}
{"bond": "C-Cl", "radicals_formed": "CC[CH]CCOC + chlorine atom, [Cl]", "bond_dissociation_enthalpy_kcal_per_mol": 86.8}
{"bond": "C-O", "radicals_formed": "[CH2]CC(Cl)CC + methoxy radical, C[O]", "bond_dissociation_enthalpy_kcal_per_mol": 86.8}
{"bond": "C-C", "radicals_formed": "[CH2]C(Cl)CC + [CH2]OC", "bond_dissociation_enthalpy_kcal_per_mol": 87.3}
{"bond": "C-C", "radicals_formed": "ethyl radical, [CH2]C + COCC[CH]Cl", "bond_dissociation_enthalpy_kcal_per_mol": 88.7}
{"bond": "C-C", "radicals_formed": "methyl radical, [CH3] + [CH2]C(Cl)CCOC", "bond_dissociation_enthalpy_kcal_per_mol": 89.8}
{"bond": "C-C", "radicals_formed": "CC[CH]Cl + [CH2]COC", "bond_dissociation_enthalpy_kcal_per_mol": 90.0}
{"bond": "C-H", "radicals_formed": "CCC(Cl)C[CH]OC + hydrogen atom, [H]", "bond_dissociation_enthalpy_kcal_per_mol": 95.8}
{"bond": "C-H", "radicals_formed": "[CH2]OCCC(Cl)CC + hydrogen atom, [H]", "bond_dissociation_enthalpy_kcal_per_mol": 96.5}
{"bond": "C-H", "radicals_formed": "CC[C](Cl)CCOC + hydrogen atom, [H]", "bond_dissociation_enthalpy_kcal_per_mol": 96.9}
{"bond": "C-H", "radicals_formed": "C[CH]C(Cl)CCOC + hydrogen atom, [H]", "bond_dissociation_enthalpy_kcal_per_mol": 97.8}
{"bond": "C-H", "radicals_formed": "CCC(Cl)[CH]COC + hydrogen atom, [H]", "bond_dissociation_enthalpy_kcal_per_mol": 99.7}
{"bond": "C-H", "radicals_formed": "[CH2]CC(Cl)CCOC + hydrogen atom, [H]", "bond_dissociation_enthalpy_kcal_per_mol": 101.8}

**CCC(Cl)SC**

{"bond": "C-S", "radicals_formed": "CC[CH]Cl + C[S]", "bond_dissociation_enthalpy_kcal_per_mol": 70.8}
{"bond": "C-S", "radicals_formed": "CCC([S])Cl + methyl radical, [CH3]", "bond_dissociation_enthalpy_kcal_per_mol": 76.0}
{"bond": "C-Cl", "radicals_formed": "CC[CH]SC + chlorine atom, [Cl]", "bond_dissociation_enthalpy_kcal_per_mol": 78.3}
{"bond": "C-C", "radicals_formed": "ethyl radical, [CH2]C + CS[CH]Cl", "bond_dissociation_enthalpy_kcal_per_mol": 83.1}
{"bond": "C-C", "radicals_formed": "methyl radical, [CH3] + [CH2]C(Cl)SC", "bond_dissociation_enthalpy_kcal_per_mol": 90.1}
{"bond": "C-H", "radicals_formed": "CC[C](Cl)SC + hydrogen atom, [H]", "bond_dissociation_enthalpy_kcal_per_mol": 91.8}
{"bond": "C-H", "radicals_formed": "[CH2]SC(Cl)CC + hydrogen atom, [H]", "bond_dissociation_enthalpy_kcal_per_mol": 95.2}
{"bond": "C-H", "radicals_formed": "C[CH]C(Cl)SC + hydrogen atom, [H]", "bond_dissociation_enthalpy_kcal_per_mol": 98.0}
{"bond": "C-H", "radicals_formed": "[CH2]CC(Cl)SC + hydrogen atom, [H]", "bond_dissociation_enthalpy_kcal_per_mol": 101.8}